Bonds broken and formed, computed (isolated molecules, 298.15 K, bond dissociation enthalpies in kJ/mol, ±1.8 kJ/mol):

CC(N)CN(C)C + hydrogen ([H][H]) → ammonia (N) + CCCN(C)C: ΔH -61 kJ/mol
  broken: N-C in CC(N)CN(C)C 364, H-H in hydrogen ([H][H]) 435
  formed: N-H in ammonia (N) 449, C-H in CCCN(C)C 411